**Calculated tautomeric equilibria (gas phase, 298.15 K, machine-learned potential, ±0.9 kcal/mol)**

tautomer A	tautomer B	ΔH (A to B) (kcal/mol)	ΔG (A to B) (kcal/mol)
C#CC(OC)c1csc(C(=O)Nc2ccc(Cl)cn2)n1	C#CC(OC)c1csc(C(O)=Nc2ccc(Cl)cn2)n1	10.5	10.8
C#CC(OC)c1csc(C(=O)Nc2ccc(Cl)cn2)n1	C#CC(OC)c1csc(C(=O)N=c2ccc(Cl)c[nH]2)n1	12.9	13.4
C#CC(Oc1cccnn1)c1cc(Cl)cc(C#CC(N)=O)c1N	C#CC(Oc1cccnn1)c1cc(Cl)cc(C#CC(=N)O)c1N	11.1	12.0
C#CC1(Br)CON(C(C)=O)C1	C#CC1(Br)CON(C(=C)O)C1	22.3	22.7